**Electron affinities of radicals, computed (gas phase, 298.15 K, ±0.4 kcal/mol)**

radical         anion            electron affinity (kcal/mol)
CC#CC=C(C)[NH]  CC#CC=C(C)[NH-]  33.5